Bonds broken and formed, calculated (gas phase, 298.15 K, bond dissociation enthalpies in kJ/mol, from a machine-learned potential, ±2 kJ/mol)

C=Cc1csc(C=O)n1 + [H][H] → C=C + O=Cc1nccs1
Broken: C-C in C=Cc1csc(C=O)n1 501.8, H-H in [H][H] 435.4
Formed: C-H in C=C 462.1, C-H in O=Cc1nccs1 480.5
ΔH = 937.2 - 942.6 = -5.4 kJ/mol

C=Cc1csc(F)n1 + S → Fc1nc(S)cs1 + C=C
Broken: C-C in C=Cc1csc(F)n1 505.1, S-H in S 380.5
Formed: C-S in Fc1nc(S)cs1 374.6, C-H in C=C 462.1
ΔH = 885.6 - 836.7 = 48.9 kJ/mol